Computed positions (Å), relaxed molecules. Atoms in no particular order

atom,x (Å),y (Å),z (Å)
H1,1.566,1.991,1.519
H2,-0.301,-0.907,-1.338
H3,-2.739,-0.684,-1.099
C4,2.001,0.623,-1.536
C5,-0.214,-1.150,-0.285
H6,-5.852,-2.228,2.002
C7,-1.449,-2.358,1.537
C8,1.573,0.729,-0.211
C9,-3.889,-1.639,0.430
H10,-4.983,-2.994,3.190
H11,-4.837,-1.364,-0.013
C12,3.033,2.815,-1.432
H13,2.832,3.812,0.453
H14,1.691,-1.830,-0.616
C15,-3.867,-2.380,1.611
H16,3.039,1.546,-3.163
C17,3.828,3.911,-2.085
N18,1.042,-1.760,0.161
C19,-2.631,-2.739,2.154
H20,0.589,-0.163,1.507
C21,-2.701,-1.260,-0.183
H22,-2.600,-3.328,3.062
C23,2.604,2.918,-0.114
N24,-5.058,-2.815,2.201
C25,1.887,1.890,0.491
H26,4.863,3.605,-2.234
H27,3.417,4.165,-3.061
C28,0.798,-0.342,0.459
C29,-1.467,-1.609,0.361
C30,2.719,1.649,-2.134
H31,1.772,-0.262,-2.116
H32,-0.496,-2.651,1.955
H33,3.830,4.811,-1.472

Bonds of each atom but hydrogen, with their lengths:
C4: C8 1.396, C30 1.388, H31 1.083
C5: H2 1.084, N18 1.466, C28 1.494, C29 1.483
C7: C19 1.387, C29 1.394, H32 1.081
C8: C4 1.396, C25 1.393, C28 1.482
C9: H11 1.082, C15 1.394, C21 1.390
C12: C17 1.503, C23 1.390, C30 1.397
C15: C9 1.394, C19 1.397, N24 1.399
C17: C12 1.503, H26 1.090, H27 1.089, H33 1.089
N18: C5 1.466, H14 1.015, C28 1.469
C19: C7 1.387, C15 1.397, H22 1.083
C21: H3 1.083, C9 1.390, C29 1.393
C23: C12 1.390, H13 1.083, C25 1.392
N24: H6 1.007, H10 1.008, C15 1.399
C25: H1 1.082, C8 1.393, C23 1.392
C28: C5 1.494, C8 1.482, N18 1.469, H20 1.084
C29: C5 1.483, C7 1.394, C21 1.393
C30: C4 1.388, C12 1.397, H16 1.083

Aromatic bonds: C4:C8, C4:C30, C7:C19, C7:C29, C8:C25, C9:C15, C9:C21, C12:C23, C12:C30, C15:C19, C21:C29, C23:C25

SMILES: Cc1ccc([C@@H]2N[C@H]2c2ccc(N)cc2)cc1

Atoms in the order of the SMILES: C17, C12, C30, C4, C8, C28, N18, C5, C29, C21, C9, C15, N24, C19, C7, C25, C23

---

atom,x (Å),y (Å),z (Å)
C1,-2.866,1.893,-0.970
C2,1.064,-1.591,-0.781
H3,-1.455,-2.595,2.154
H4,3.502,0.462,3.060
H5,2.368,1.387,1.294
H6,-1.838,2.978,-2.609
H7,2.685,-2.710,0.089
H8,0.420,1.662,-0.158
C9,-1.433,-1.671,1.581
H10,-2.949,-0.658,-1.658
H11,-2.006,-0.917,2.115
C12,-1.838,2.048,-2.053
C13,2.646,-0.694,0.798
C14,2.009,0.541,0.729
O15,3.738,-0.957,1.566
H16,5.101,-0.290,2.876
H17,-0.796,-1.001,-2.464
H18,-0.216,1.299,-3.144
C19,4.245,0.108,2.343
H20,-1.752,0.950,0.617
H21,4.563,0.940,1.712
C22,-0.860,-0.235,-1.687
S23,-2.200,-2.076,-0.002
C24,-2.168,-0.503,-0.908
H25,-2.919,2.809,-0.380
C26,2.170,-1.761,0.032
H27,0.698,-2.426,-1.361
H28,-3.854,1.772,-1.426
C29,0.394,-0.364,-0.849
H30,-3.438,0.455,0.543
H31,-0.401,-1.350,1.465
C32,-0.944,1.107,-2.365
C33,-2.567,0.700,-0.065
C34,0.895,0.692,-0.098

Bonds of each atom but hydrogen, with their lengths:
C1: C12 1.501, H25 1.091, H28 1.095, C33 1.527
C2: C26 1.383, H27 1.081, C29 1.400
C9: H3 1.087, H11 1.087, S23 1.805, H31 1.087
C12: C1 1.501, H6 1.084, C32 1.335
C13: C14 1.391, O15 1.361, C26 1.397
C14: H5 1.079, C13 1.391, C34 1.396
O15: C13 1.361, C19 1.412
C19: H4 1.092, O15 1.412, H16 1.084, H21 1.092
C22: H17 1.093, C24 1.546, C29 1.514, C32 1.506
S23: C9 1.805, C24 1.816
C24: H10 1.094, C22 1.546, S23 1.816, C33 1.522
C26: C2 1.383, H7 1.081, C13 1.397
C29: C2 1.400, C22 1.514, C34 1.389
C32: C12 1.335, H18 1.083, C22 1.506
C33: C1 1.527, H20 1.092, C24 1.522, H30 1.090
C34: H8 1.082, C14 1.396, C29 1.389

Double bond: C12=C32
Aromatic bonds: C2:C26, C2:C29, C13:C14, C13:C26, C14:C34, C29:C34

SMILES: COc1ccc([C@@H]2C=CCC[C@@H]2SC)cc1

Atoms in the order of the SMILES: C19, O15, C13, C26, C2, C29, C22, C32, C12, C1, C33, C24, S23, C9, C34, C14

---

atom,x (Å),y (Å),z (Å)
H1,-0.308,-1.289,-1.318
H2,3.415,1.836,0.681
H3,0.731,1.040,-1.350
H4,-0.589,0.406,1.178
H5,-2.383,0.300,-1.101
N6,-1.724,0.811,-0.525
C7,-1.027,-0.130,0.333
O8,-3.063,-1.384,0.585
C9,0.114,-0.809,-0.432
H10,-2.287,1.436,0.035
C11,-1.913,-1.214,0.910
O12,2.921,1.582,-0.109
H13,1.868,-0.269,-1.585
O14,1.918,0.311,1.435
H15,-1.429,-1.879,1.649
C16,2.014,0.668,0.288
H17,0.558,-1.591,0.187
C18,1.184,0.177,-0.862

Bonds of each atom but hydrogen, with their lengths:
N6: H5 1.013, C7 1.452, H10 1.011
C7: H4 1.092, N6 1.452, C9 1.532, C11 1.514
O8: C11 1.207
C9: H1 1.092, C7 1.532, H17 1.092, C18 1.517
C11: C7 1.514, O8 1.207, H15 1.106
O12: H2 0.966, C16 1.347
O14: C16 1.205
C16: O12 1.347, O14 1.205, C18 1.501
C18: H3 1.090, C9 1.517, H13 1.091, C16 1.501

Double bonds: O8=C11, O14=C16

C7 [C@@H]: H4, C11, C9 clockwise seen from N6

SMILES: N[C@@H](C=O)CCC(=O)O

Atoms in the order of the SMILES: N6, C7, C11, O8, C9, C18, C16, O14, O12

---

atom,x (Å),y (Å),z (Å)
H1,0.015,-1.765,-1.962
C2,0.812,-1.438,-1.293
H3,1.987,-0.921,-2.880
C4,-1.532,1.639,1.921
C5,-2.132,2.505,2.507
O6,-0.433,-0.454,1.926
N7,1.649,-0.495,-2.028
H8,-2.660,3.266,3.024
H9,1.326,-2.333,-0.933
H10,-0.620,1.193,-0.887
N11,0.224,-1.320,1.064
C12,-0.834,0.627,1.219
C13,-0.462,0.501,-0.080
H14,2.464,-0.251,-1.478
C15,0.197,-0.755,-0.117

Bonds of each atom but hydrogen, with their lengths:
C2: H1 1.091, N7 1.459, H9 1.093, C15 1.493
C4: C5 1.206, C12 1.416
C5: C4 1.206, H8 1.061
O6: N11 1.387, C12 1.352
N7: C2 1.459, H3 1.011, H14 1.013
N11: O6 1.387, C15 1.309
C12: C4 1.416, O6 1.352, C13 1.357
C13: H10 1.075, C12 1.357, C15 1.419
C15: C2 1.493, N11 1.309, C13 1.419

Triple bond: C4#C5
Aromatic bonds: O6:N11, O6:C12, N11:C15, C12:C13, C13:C15

SMILES: C#Cc1cc(CN)no1

Atoms in the order of the SMILES: C5, C4, C12, C13, C15, C2, N7, N11, O6

---

atom,x (Å),y (Å),z (Å)
C1,0.466,1.823,0.536
H2,3.073,1.351,0.041
H3,-0.634,1.788,0.602
C4,2.626,0.580,0.661
H5,0.951,0.089,-0.544
C6,0.495,-0.488,1.446
H7,-1.079,-1.783,1.941
H8,-3.743,-0.900,-2.188
C9,-2.670,-0.828,-2.360
C10,1.133,0.456,0.472
C11,-1.347,-1.030,-0.052
H12,0.968,-0.605,2.411
C13,-1.943,-0.934,-1.100
H14,-2.465,0.124,-2.847
F15,3.222,-0.608,0.376
O16,1.066,2.866,0.500
C17,-0.649,-1.138,1.186
H18,-2.380,-1.628,-3.038
F19,2.911,0.865,1.958

Bonds of each atom but hydrogen, with their lengths:
C1: H3 1.103, C10 1.522, O16 1.204
C4: H2 1.086, C10 1.510, F15 1.359, F19 1.358
C6: C10 1.499, H12 1.081, C17 1.341
C9: H8 1.089, C13 1.459, H14 1.089, H18 1.088
C10: C1 1.522, C4 1.510, H5 1.095, C6 1.499
C11: C13 1.209, C17 1.425
C13: C9 1.459, C11 1.209
F15: C4 1.359
O16: C1 1.204
C17: C6 1.341, H7 1.082, C11 1.425
F19: C4 1.358

Double bonds: C1=O16, C6=C17
Triple bond: C11#C13

C10 [C@@H]: H5, C1, C4 clockwise seen from C6
C17=C6 Z: C11 and C10 on the same side

SMILES: CC#C/C=C\[C@@H](C=O)C(F)F

Atoms in the order of the SMILES: C9, C13, C11, C17, C6, C10, C1, O16, C4, F19, F15

---

atom,x (Å),y (Å),z (Å)
C1,-0.862,1.257,-0.451
H2,2.817,-0.038,-0.962
O3,-1.243,0.330,1.744
C4,1.159,1.121,-1.735
P5,-0.958,-1.211,1.716
H6,-1.221,1.890,-1.248
C7,-1.644,1.039,0.604
H8,2.246,-0.497,-2.569
H9,-2.232,-2.629,0.770
H10,3.176,0.989,-2.375
C11,2.438,0.347,-1.907
O12,0.192,-1.648,0.926
O13,0.800,1.990,-2.503
H14,-2.632,1.456,0.692
H15,0.695,-0.056,-0.098
H16,0.052,-1.725,3.508
N17,0.410,0.747,-0.643
O18,-2.340,-1.822,1.280
O19,-0.854,-1.537,3.250

Bonds of each atom but hydrogen, with their lengths:
C1: H6 1.079, C7 1.331, N17 1.384
O3: P5 1.567, C7 1.401
C4: C11 1.505, O13 1.214, N17 1.376
P5: O3 1.567, O12 1.462, O18 1.573, O19 1.572
C7: C1 1.331, O3 1.401, H14 1.076
C11: H2 1.089, C4 1.505, H8 1.090, H10 1.084
O12: P5 1.462
O13: C4 1.214
N17: C1 1.384, C4 1.376, H15 1.011
O18: P5 1.573, H9 0.961
O19: P5 1.572, H16 0.961

Double bonds: C1=C7, C4=O13, P5=O12

C1=C7 Z: N17 and O3 on the same side

SMILES: CC(=O)N/C=C\OP(=O)(O)O

Atoms in the order of the SMILES: C11, C4, O13, N17, C1, C7, O3, P5, O12, O19, O18

---

atom,x (Å),y (Å),z (Å)
C1,0.490,0.144,-2.622
H2,-2.237,-1.099,0.843
O3,-0.053,-1.053,2.382
C4,-1.633,-1.142,-0.053
H5,-1.547,0.975,-2.561
C6,-0.845,0.320,-2.057
H7,0.760,0.665,-3.531
N8,-0.229,-0.808,0.093
C9,0.244,-0.487,1.361
O10,1.133,0.514,1.274
H11,2.280,0.016,2.932
O12,-0.519,-0.860,-2.780
H13,-1.342,1.041,-0.059
C14,-1.090,0.136,-0.598
H15,2.410,1.682,2.301
C16,1.735,0.864,2.525
H17,1.292,-0.133,-1.950
H18,0.976,1.175,3.237
H19,-1.827,-1.952,-0.740

Bonds of each atom but hydrogen, with their lengths:
C1: C6 1.460, H7 1.082, O12 1.432, H17 1.082
O3: C9 1.205
C4: H2 1.081, N8 1.451, C14 1.492, H19 1.080
C6: C1 1.460, H5 1.084, O12 1.422, C14 1.491
N8: C4 1.451, C9 1.391, C14 1.453
C9: O3 1.205, N8 1.391, O10 1.342
O10: C9 1.342, C16 1.432
O12: C1 1.432, C6 1.422
C14: C4 1.492, C6 1.491, N8 1.453, H13 1.083
C16: O10 1.432, H11 1.087, H15 1.084, H18 1.086

Double bond: O3=C9

SMILES: COC(=O)N1C[C@@H]1[C@H]1CO1

Atoms in the order of the SMILES: C16, O10, C9, O3, N8, C4, C14, C6, C1, O12

---

atom,x (Å),y (Å),z (Å)
C1,1.332,1.112,-1.568
C2,2.710,2.210,0.576
C3,-1.093,-3.063,-0.909
H4,-2.087,-3.357,-1.218
H5,-1.503,0.884,-0.465
H6,2.523,1.284,1.113
H7,-0.825,0.252,1.891
H8,-2.478,0.274,2.516
O9,0.162,2.530,0.280
C10,-2.405,0.277,-0.526
H11,1.206,-2.452,-0.025
H12,-2.555,-0.071,-1.548
H13,2.734,3.054,1.262
C14,-1.697,-0.364,2.105
O15,1.686,3.634,-1.341
O16,0.888,-0.413,0.158
H17,-1.455,-1.113,2.860
H18,-3.259,0.897,-0.254
C19,0.490,-1.767,0.436
C20,-0.904,-2.071,-0.030
H21,1.019,-0.961,-1.830
P22,-2.377,-1.173,0.604
H23,-0.258,-3.610,-1.334
S24,1.356,2.510,-0.515
H25,3.627,2.161,-0.005
H26,1.516,1.314,-2.609
C27,1.074,-0.128,-1.137
H28,0.571,-1.851,1.516

Bonds of each atom but hydrogen, with their lengths:
C1: S24 1.750, H26 1.076, C27 1.338
C2: H6 1.087, H13 1.088, S24 1.765, H25 1.087
C3: H4 1.082, C20 1.339, H23 1.085
O9: S24 1.435
C10: H5 1.089, H12 1.090, H18 1.090, P22 1.839
C14: H7 1.089, H8 1.089, H17 1.091, P22 1.836
O15: S24 1.433
O16: C19 1.438, C27 1.339
C19: H11 1.093, O16 1.438, C20 1.501, H28 1.086
C20: C3 1.339, C19 1.501, P22 1.838
P22: C10 1.839, C14 1.836, C20 1.838
S24: C1 1.750, C2 1.765, O9 1.435, O15 1.433
C27: C1 1.338, O16 1.339, H21 1.085

Double bonds: C1=C27, C3=C20, O9=S24, O15=S24

C27=C1 Z: O16 and S24 on the same side

SMILES: C=C(CO/C=C\S(C)(=O)=O)P(C)C

Atoms in the order of the SMILES: C3, C20, C19, O16, C27, C1, S24, C2, O9, O15, P22, C14, C10